## Bonds broken and formed (calculated, isolated molecules, 298.15 K, bond dissociation enthalpies in kJ/mol, ±2 kJ/mol)

CC(C)(C#N)CO + hydrogen peroxide, OO -> CC(C)(O)C#N + OCO; broken C-C in CC(C)(C#N)CO 323.9, O-O in hydrogen peroxide, OO 209.5; formed C-O in CC(C)(O)C#N 355.4, C-O in OCO 412.8; ΔH 533.4 - 768.2 = -234.8 kJ/mol

neopentane, CC(C)(C)C + hydrogen peroxide, OO -> CC(C)(C)CO + water, O; broken C-H in neopentane, CC(C)(C)C 428.9, O-O in hydrogen peroxide, OO 209.5; formed C-O in CC(C)(C)CO 397.2, H-O in water, O 496.4; ΔH 638.4 - 893.6 = -255.2 kJ/mol

CC(C)(C)C(C)(C)C + hydrogen bromide, Br -> bromomethane, CBr + CC(C)C(C)(C)C; broken C-C in CC(C)(C)C(C)(C)C 354.9, Br-H in hydrogen bromide, Br 364.7; formed C-Br in bromomethane, CBr 293.5, C-H in CC(C)C(C)(C)C 404.8; ΔH 719.6 - 698.3 = 21.3 kJ/mol

CC(C)(C)C(C)(C)CBr + water, O -> methanol, CO + CC(C)C(C)(C)CBr; broken C-C in CC(C)(C)C(C)(C)CBr 349.3, O-H in water, O 496.4; formed C-O in methanol, CO 384.1, C-H in CC(C)C(C)(C)CBr 404.5; ΔH 845.7 - 788.6 = 57.1 kJ/mol

CC(C)(C)C(C)(C)CCO + water, O -> methanol, CO + CC(CCO)C(C)(C)C; broken C-C in CC(C)(C)C(C)(C)CCO 347.2, O-H in water, O 496.4; formed C-O in methanol, CO 384.1, C-H in CC(CCO)C(C)(C)C 403.4; ΔH 843.6 - 787.5 = 56.1 kJ/mol

CC(C)(C)C(C)(C)CCc1ccccc1 + bromine, BrBr -> CC(C)(C)Br + CC(C)(Br)CCc1ccccc1; broken C-C in CC(C)(C)C(C)(C)CCc1ccccc1 321.9, Br-Br in bromine, BrBr 192.5; formed C-Br in CC(C)(C)Br 297.3, C-Br in CC(C)(Br)CCc1ccccc1 295.3; ΔH 514.4 - 592.6 = -78.2 kJ/mol

CC(C)(C)C(C)(C)CCl + hydrogen chloride, Cl -> chloromethane, CCl + CC(C)C(C)(C)CCl; broken C-C in CC(C)(C)C(C)(C)CCl 348.2, Cl-H in hydrogen chloride, Cl 431.1; formed C-Cl in chloromethane, CCl 349.7, C-H in CC(C)C(C)(C)CCl 403.5; ΔH 779.3 - 753.2 = 26.1 kJ/mol

CC(C)(C)C(C)(C)CF + hydrogen sulfide, S -> CC(C)(C)S + CC(C)CF; broken C-C in CC(C)(C)C(C)(C)CF 329.0, S-H in hydrogen sulfide, S 380.5; formed C-S in CC(C)(C)S 305.4, C-H in CC(C)CF 406.0; ΔH 709.5 - 711.4 = -1.9 kJ/mol